Calculated conformers (gas phase, atoms numbered as in the SMILES, hydrogens last, ±0.1 kcal/mol)

CS[C@H]1CC[C@](Cl)(C=O)CCC[C@H]1CN:

conformer: shape | relative energy (kcal/mol)
1: C1-S2-C3-C4 81°; C5-C6-C8-O9 -114°; C12-C13-C14-N15 -177°; C13-C14-N15-H34 74° | 0.00
2: C1-S2-C3-C4 75°; C5-C6-C8-O9 -15°; C12-C13-C14-N15 -172°; C13-C14-N15-H34 76° | 0.96
3: C1-S2-C3-C4 65°; C5-C6-C8-O9 -9°; C12-C13-C14-N15 -67°; C13-C14-N15-H34 -55° | 1.41
4: C1-S2-C3-C4 128°; C5-C6-C8-O9 -113°; C12-C13-C14-N15 -65°; C13-C14-N15-H34 64° | 2.06
5: C1-S2-C3-C4 128°; C5-C6-C8-O9 -114°; C12-C13-C14-N15 -67°; C13-C14-N15-H34 -174° | 2.42

CS[C@H]1CCC(Cl)(Cl)c2c1cc(P(C)C)c1cnnc(C(C)=O)c21:

1: C1-S2-C3-C4 168°; C11-C12-P13-C14 102°; N19-C20-C21-C22 43° | 0.00
2: C1-S2-C3-C4 61°; C11-C12-P13-C14 39°; N19-C20-C21-C22 43° | 0.41
3: C1-S2-C3-C4 71°; C11-C12-P13-C14 -102°; N19-C20-C21-C22 85° | 1.15
4: C1-S2-C3-C4 72°; C11-C12-P13-C14 -117°; N19-C20-C21-C22 -47° | 1.67

CS[C@H]1CC[C@H](Cl)[C@@H](Br)N1:

1: C1-S2-C3-C4 -56° | 0.00
2: C1-S2-C3-C4 173°; S2 on C3 equatorial; Cl7 on C6 equatorial; Br9 on C8 equatorial | 0.15
3: C1-S2-C3-C4 52°; S2 on C3 equatorial; Cl7 on C6 equatorial; Br9 on C8 equatorial | 3.25
4: C1-S2-C3-C4 -72°; S2 on C3 equatorial; Cl7 on C6 equatorial; Br9 on C8 equatorial | 3.58
5: C1-S2-C3-C4 170° | 4.70

CS[C@H]1CC[C@@H](Cl)[C@H](Br)N1:

1: C1-S2-C3-C4 -57°; S2 on C3 equatorial; Cl7 on C6 axial; Br9 on C8 axial | 0.00
2: C1-S2-C3-C4 158°; S2 on C3 equatorial; Cl7 on C6 axial; Br9 on C8 axial | 1.76
3: C1-S2-C3-C4 169°; S2 on C3 equatorial; Cl7 on C6 axial; Br9 on C8 axial | 4.34
4: C1-S2-C3-C4 52°; S2 on C3 equatorial; Cl7 on C6 axial; Br9 on C8 axial | 7.46

CS[C@H]1CC[C@@H](Cl)[C@@H](Br)N1:

1: C1-S2-C3-C4 82°; S2 on C3 axial; Cl7 on C6 equatorial; Br9 on C8 axial | 0.00
2: C1-S2-C3-C4 -175°; S2 on C3 axial; Cl7 on C6 equatorial; Br9 on C8 axial | 0.26
3: C1-S2-C3-C4 173°; S2 on C3 equatorial; Cl7 on C6 axial; Br9 on C8 equatorial | 1.28
4: C1-S2-C3-C4 -60°; S2 on C3 equatorial; Cl7 on C6 axial; Br9 on C8 equatorial | 2.39
5: C1-S2-C3-C4 -34°; S2 on C3 axial; Cl7 on C6 equatorial; Br9 on C8 axial | 2.45

CS[C@H]1CC[C@H](N(C)C)SC[C@H](SC)C1:

1: C1-S2-C3-C4 168°; C5-C6-N7-C8 162°; C11-C12-S13-C14 65° | 0.00
2: C1-S2-C3-C4 69°; C5-C6-N7-C8 166°; C11-C12-S13-C14 162° | 1.32
3: C1-S2-C3-C4 -64°; C5-C6-N7-C8 162°; C11-C12-S13-C14 64° | 1.37
4: C1-S2-C3-C4 171°; C5-C6-N7-C8 166°; C11-C12-S13-C14 70° | 1.45
5: C1-S2-C3-C4 57°; C5-C6-N7-C8 167°; C11-C12-S13-C14 164° | 1.73